## Bond strengths, computed (isolated molecules, 298.15 K, some bonds left out, ±2 kJ/mol)

### O=P(O)(O)Oc1cccc(Oc2ccccc2)c1

bond	radicals formed	bond dissociation enthalpy (kJ/mol)
O-P	O=[P](O)Oc1cccc(Oc2ccccc2)c1 + hydroxyl radical, [OH]	522.0
C-H	O=P(O)(O)Oc1[c]c(Oc2ccccc2)ccc1 + hydrogen atom, [H]	485.6
C-H	O=P(O)(O)Oc1[c]ccc(Oc2ccccc2)c1 + hydrogen atom, [H]	484.5
C-H	O=P(O)(O)Oc1cc[c]c(Oc2ccccc2)c1 + hydrogen atom, [H]	483.6
O-H	[O]P(=O)(O)Oc1cccc(Oc2ccccc2)c1 + hydrogen atom, [H]	480.9
C-H	O=P(O)(O)Oc1cccc(Oc2[c]cccc2)c1 + hydrogen atom, [H]	476.0
C-H	O=P(O)(O)Oc1cccc(Oc2cc[c]cc2)c1 + hydrogen atom, [H]	474.9
C-H	O=P(O)(O)Oc1c[c]cc(Oc2ccccc2)c1 + hydrogen atom, [H]	472.9
C-H	O=P(O)(O)Oc1cccc(Oc2c[c]ccc2)c1 + hydrogen atom, [H]	471.7
C-O	[O]P(=O)(O)O + [c]1cccc(Oc2ccccc2)c1	444.9
O-P	O=[P](O)O + [O]c1cccc(Oc2ccccc2)c1	379.5
C-O	[O]c1cccc(OP(=O)(O)O)c1 + phenyl radical, [c]1ccccc1	341.0
C-O	O=P(O)(O)Oc1c[c]ccc1 + phenoxy radical, [O]c1ccccc1	338.9

### C[Si](C)(C)C=[O+][O-]

bond	radicals formed	bond dissociation enthalpy (kJ/mol)
C-H	[CH2][Si](C)(C)C=[O+][O-] + hydrogen atom, [H]	422.0
C-Si	methyl radical, [CH3] + C[Si](C)C=[O+][O-]	359.7

### CC(=O)CC1OC1OC(C)=O

bond	radicals formed	bond dissociation enthalpy (kJ/mol)
C-H	CC(=O)CC1O[C]1OC(C)=O + hydrogen atom, [H]	439.2
C-H	CC(=O)C[C]1OC1OC(C)=O + hydrogen atom, [H]	430.2
C-H	[CH2]C(=O)OC1OC1CC(C)=O + hydrogen atom, [H]	413.8
C-O	CC(=O)CC1[CH]O1 + CC([O])=O	403.6
C-H	[CH2]C(=O)CC1OC1OC(C)=O + hydrogen atom, [H]	403.6
C-C	CC(=O)CC1OC1O[C]=O + methyl radical, [CH3]	398.9
C-H	CC(=O)[CH]C1OC1OC(C)=O + hydrogen atom, [H]	381.8
C-C	[CH2]C(C)=O + CC(=O)OC1[CH]O1	377.7
C-C	methyl radical, [CH3] + CC(=O)OC1OC1C[C]=O	356.9
C-C	acetyl radical, C[C]=O + [CH2]C1OC1OC(C)=O	338.5

### CC(=O)C1CCN(CN)C(=O)C1

bond	radicals formed	bond dissociation enthalpy (kJ/mol)
N-H	CC(=O)C1CCN(C[NH])C(=O)C1 + hydrogen atom, [H]	424.8
C-H	CC(=O)C1[CH]CN(CN)C(=O)C1 + hydrogen atom, [H]	418.6
C-H	[CH2]C(=O)C1CCN(CN)C(=O)C1 + hydrogen atom, [H]	401.8
C-H	CC(=O)C1[CH]C(=O)N(CN)CC1 + hydrogen atom, [H]	390.9
C-H	CC(=O)C1CCN([CH]N)C(=O)C1 + hydrogen atom, [H]	382.2
C-H	CC(=O)C1C[CH]N(CN)C(=O)C1 + hydrogen atom, [H]	377.9
C-N	CC(=O)C1CC[N]C(=O)C1 + [CH2]N	373.8
C-H	CC(=O)[C]1CCN(CN)C(=O)C1 + hydrogen atom, [H]	371.0
C-C	methyl radical, [CH3] + NCN1CCC([C]=O)CC1=O	355.8
C-N	[CH2]N1CCC(C(C)=O)CC1=O + amino radical, [NH2]	344.9
C-C	acetyl radical, C[C]=O + NCN1CC[CH]CC1=O	342.4

### C=CC(N)SC=CC(C)=O

bond	radicals formed	bond dissociation enthalpy (kJ/mol)
C-H	[CH]=CC(N)SC=CC(C)=O + hydrogen atom, [H]	468.6
C-H	C=CC(N)SC=[C]C(C)=O + hydrogen atom, [H]	467.6
C-H	C=[C]C(N)SC=CC(C)=O + hydrogen atom, [H]	462.0
C-H	C=CC(N)S[C]=CC(C)=O + hydrogen atom, [H]	431.2
N-H	C=CC([NH])SC=CC(C)=O + hydrogen atom, [H]	421.1
C-C	[CH]=CSC(N)C=C + acetyl radical, C[C]=O	406.0
C-H	[CH2]C(=O)C=CSC(N)C=C + hydrogen atom, [H]	401.4
C-C	vinyl radical, [CH]=C + CC(=O)C=CS[CH]N	384.4
C-S	C=CC(N)[S] + [CH]=CC(C)=O	369.0
C-C	C=CC(N)SC=C[C]=O + methyl radical, [CH3]	354.3
C-H	C=C[C](N)SC=CC(C)=O + hydrogen atom, [H]	325.2
C-N	C=C[CH]SC=CC(C)=O + amino radical, [NH2]	295.9
C-S	C=C[CH]N + CC(=O)C=C[S]	193.6

### N#CC(CCl)C(=O)NCC(N)=O

bond	radicals formed	bond dissociation enthalpy (kJ/mol)
N-H	N#CC(CCl)C(=O)NCC([NH])=O + hydrogen atom, [H]	476.4
N-H	N#CC(CCl)C(=O)[N]CC(N)=O + hydrogen atom, [H]	468.2
C-C	[C]#N + NC(=O)CNC(=O)[CH]CCl	465.5
C-N	N#CC(CCl)C(=O)NC[C]=O + amino radical, [NH2]	426.8
C-N	N#CC([C]=O)CCl + [NH]CC(N)=O	421.3
C-H	N#CC([CH]Cl)C(=O)NCC(N)=O + hydrogen atom, [H]	416.5
C-N	N#CC(CCl)C([NH])=O + [CH2]C(N)=O	407.0
C-H	N#C[C](CCl)C(=O)NCC(N)=O + hydrogen atom, [H]	370.4
C-H	N#CC(CCl)C(=O)N[CH]C(N)=O + hydrogen atom, [H]	363.2
C-Cl	[CH2]C(C#N)C(=O)NCC(N)=O + chlorine atom, [Cl]	351.9
C-C	[CH2]NC(=O)C(C#N)CCl + N[C]=O	340.9
C-C	N#C[CH]CCl + NC(=O)CN[C]=O	333.5
C-C	N#C[CH]C(=O)NCC(N)=O + [CH2]Cl	323.0